## Geometry and vibrations of C=CS[C@H](C=C)C(=O)OC, C7H10O2S, calculated (gas phase, Å, at the energy minimum)

Frequencies (harmonic, cm-1): 42, 55, 90, 99, 122, 150, 158, 202, 225, 269, 328, 358, 415, 463, 606, 624, 683, 730, 765, 835, 916, 927, 943, 967, 999, 1013, 1045, 1054, 1172, 1186, 1191, 1224, 1242, 1301, 1320, 1359, 1420, 1463, 1480, 1497, 1507, 1636, 1690, 1782, 3068, 3105, 3148, 3151, 3151, 3176, 3185, 3186, 3243, 3247
Zero-point energy: 98.9 kcal/mol
Entropy at 298.15 K (vibrations below 60 cm^-1 counted as 60): 454.6 J/(mol K)
Rotational constants (GHz): 1.403, 0.837, 0.653

20
C7H10O2S
C 0.8268 2.3989 2.4309
C 0.3048 1.5826 1.5144
S 0.1499 -0.1410 1.8006
C 0.3796 -0.8056 0.1084
C 1.6727 -0.3844 -0.5060
C 2.6802 -1.2278 -0.7201
C -0.8134 -0.3805 -0.7149
O -0.8994 0.6708 -1.3003
O -1.7785 -1.3050 -0.6895
C -2.9777 -0.9271 -1.3780
H 1.2497 2.0221 3.3516
H 0.8218 3.4674 2.2732
H -0.1153 1.9523 0.5872
H 0.3465 -1.8838 0.2536
H 1.7567 0.6611 -0.7725
H 3.6080 -0.8888 -1.1561
H 2.6039 -2.2753 -0.4600
H -3.6600 -1.7585 -1.2491
H -2.7686 -0.7575 -2.4306
H -3.3877 -0.0197 -0.9430